**Calculated bond strengths (isolated molecules, 298.15 K, ±1.8 kJ/mol)**

OCC([SiH3])CBr:

{"bond": "C-O", "radicals_formed": "hydroxyl radical, [OH] + [CH2]C([SiH3])CBr", "bond_dissociation_enthalpy_kj_per_mol": 389}
{"bond": "C-C", "radicals_formed": "[CH2]O + [SiH3][CH]CBr", "bond_dissociation_enthalpy_kj_per_mol": 343}
{"bond": "C-Si", "radicals_formed": "OC[CH]CBr + [SiH3]", "bond_dissociation_enthalpy_kj_per_mol": 337}
{"bond": "C-C", "radicals_formed": "OC[CH][SiH3] + [CH2]Br", "bond_dissociation_enthalpy_kj_per_mol": 360}
{"bond": "C-Br", "radicals_formed": "[CH2]C([SiH3])CO + bromine atom, [Br]", "bond_dissociation_enthalpy_kj_per_mol": 290}
{"bond": "O-H", "radicals_formed": "[O]CC([SiH3])CBr + hydrogen atom, [H]", "bond_dissociation_enthalpy_kj_per_mol": 442}
{"bond": "C-H", "radicals_formed": "O[CH]C([SiH3])CBr + hydrogen atom, [H]", "bond_dissociation_enthalpy_kj_per_mol": 397}
{"bond": "C-H", "radicals_formed": "OC[C]([SiH3])CBr + hydrogen atom, [H]", "bond_dissociation_enthalpy_kj_per_mol": 391}
{"bond": "Si-H", "radicals_formed": "OCC([SiH2])CBr + hydrogen atom, [H]", "bond_dissociation_enthalpy_kj_per_mol": 386}
{"bond": "C-H", "radicals_formed": "OCC([SiH3])[CH]Br + hydrogen atom, [H]", "bond_dissociation_enthalpy_kj_per_mol": 408}

OCC([SiH3])CO:

{"bond": "C-O", "radicals_formed": "hydroxyl radical, [OH] + [CH2]C([SiH3])CO", "bond_dissociation_enthalpy_kj_per_mol": 389}
{"bond": "C-C", "radicals_formed": "[CH2]O + OC[CH][SiH3]", "bond_dissociation_enthalpy_kj_per_mol": 349}
{"bond": "C-Si", "radicals_formed": "OC[CH]CO + [SiH3]", "bond_dissociation_enthalpy_kj_per_mol": 355}
{"bond": "O-H", "radicals_formed": "[O]CC([SiH3])CO + hydrogen atom, [H]", "bond_dissociation_enthalpy_kj_per_mol": 444}
{"bond": "C-H", "radicals_formed": "O[CH]C([SiH3])CO + hydrogen atom, [H]", "bond_dissociation_enthalpy_kj_per_mol": 387}
{"bond": "C-H", "radicals_formed": "OC[C]([SiH3])CO + hydrogen atom, [H]", "bond_dissociation_enthalpy_kj_per_mol": 406}
{"bond": "Si-H", "radicals_formed": "OCC([SiH2])CO + hydrogen atom, [H]", "bond_dissociation_enthalpy_kj_per_mol": 387}

OCCC(Br)CO:

{"bond": "C-O", "radicals_formed": "hydroxyl radical, [OH] + [CH2]CC(Br)CO", "bond_dissociation_enthalpy_kj_per_mol": 401}
{"bond": "C-C", "radicals_formed": "[CH2]O + [CH2]C(Br)CO", "bond_dissociation_enthalpy_kj_per_mol": 358}
{"bond": "C-C", "radicals_formed": "[CH2]CO + OC[CH]Br", "bond_dissociation_enthalpy_kj_per_mol": 387}
{"bond": "C-Br", "radicals_formed": "OC[CH]CCO + bromine atom, [Br]", "bond_dissociation_enthalpy_kj_per_mol": 301}
{"bond": "C-C", "radicals_formed": "OCC[CH]Br + [CH2]O", "bond_dissociation_enthalpy_kj_per_mol": 371}
{"bond": "C-O", "radicals_formed": "[CH2]C(Br)CCO + hydroxyl radical, [OH]", "bond_dissociation_enthalpy_kj_per_mol": 393}
{"bond": "O-H", "radicals_formed": "[O]CCC(Br)CO + hydrogen atom, [H]", "bond_dissociation_enthalpy_kj_per_mol": 442}
{"bond": "C-H", "radicals_formed": "O[CH]CC(Br)CO + hydrogen atom, [H]", "bond_dissociation_enthalpy_kj_per_mol": 403}
{"bond": "C-H", "radicals_formed": "OC[CH]C(Br)CO + hydrogen atom, [H]", "bond_dissociation_enthalpy_kj_per_mol": 408}
{"bond": "C-H", "radicals_formed": "OCC[C](Br)CO + hydrogen atom, [H]", "bond_dissociation_enthalpy_kj_per_mol": 403}
{"bond": "C-H", "radicals_formed": "O[CH]C(Br)CCO + hydrogen atom, [H]", "bond_dissociation_enthalpy_kj_per_mol": 392}
{"bond": "O-H", "radicals_formed": "[O]CC(Br)CCO + hydrogen atom, [H]", "bond_dissociation_enthalpy_kj_per_mol": 452}

OCCC(CO)CF:

{"bond": "C-O", "radicals_formed": "hydroxyl radical, [OH] + [CH2]CC(CO)CF", "bond_dissociation_enthalpy_kj_per_mol": 398}
{"bond": "C-C", "radicals_formed": "[CH2]O + [CH2]C(CO)CF", "bond_dissociation_enthalpy_kj_per_mol": 367}
{"bond": "C-C", "radicals_formed": "[CH2]CO + OC[CH]CF", "bond_dissociation_enthalpy_kj_per_mol": 379}
{"bond": "C-C", "radicals_formed": "OCC[CH]CF + [CH2]O", "bond_dissociation_enthalpy_kj_per_mol": 357}
{"bond": "C-O", "radicals_formed": "[CH2]C(CF)CCO + hydroxyl radical, [OH]", "bond_dissociation_enthalpy_kj_per_mol": 399}
{"bond": "C-C", "radicals_formed": "OC[CH]CCO + [CH2]F", "bond_dissociation_enthalpy_kj_per_mol": 377}
{"bond": "C-F", "radicals_formed": "[CH2]C(CO)CCO + fluorine atom, [F]", "bond_dissociation_enthalpy_kj_per_mol": 472}
{"bond": "O-H", "radicals_formed": "[O]CCC(CO)CF + hydrogen atom, [H]", "bond_dissociation_enthalpy_kj_per_mol": 446}
{"bond": "C-H", "radicals_formed": "O[CH]CC(CO)CF + hydrogen atom, [H]", "bond_dissociation_enthalpy_kj_per_mol": 393}
{"bond": "C-H", "radicals_formed": "OC[CH]C(CO)CF + hydrogen atom, [H]", "bond_dissociation_enthalpy_kj_per_mol": 413}
{"bond": "C-H", "radicals_formed": "OCC[C](CO)CF + hydrogen atom, [H]", "bond_dissociation_enthalpy_kj_per_mol": 407}
{"bond": "C-H", "radicals_formed": "O[CH]C(CF)CCO + hydrogen atom, [H]", "bond_dissociation_enthalpy_kj_per_mol": 392}
{"bond": "O-H", "radicals_formed": "[O]CC(CF)CCO + hydrogen atom, [H]", "bond_dissociation_enthalpy_kj_per_mol": 446}
{"bond": "C-H", "radicals_formed": "OCCC([CH]F)CO + hydrogen atom, [H]", "bond_dissociation_enthalpy_kj_per_mol": 416}